# Geometry and vibrations, calculated (gas phase, Å, at the energy minimum)

## C=C(C)CO/C=C\S, C6H10OS

Frequencies (harmonic, cm-1): 18, 55, 94, 158, 182, 223, 250, 343, 394, 414, 466, 555, 658, 701, 731, 740, 836, 882, 927, 945, 980, 992, 1035, 1060, 1100, 1132, 1237, 1306, 1326, 1374, 1401, 1418, 1456, 1485, 1498, 1503, 1683, 1708, 2715, 3032, 3034, 3097, 3101, 3133, 3142, 3177, 3230, 3231
Zero-point energy: 384 kJ/mol
Entropy at 298.15 K (vibrations below 60 cm^-1 counted as 60): 408.9 J/(mol K)
Rotational constants (GHz): 3.550, 0.820, 0.773

18
C6H10OS
H 2.8404 -0.9837 -1.0832
C 1.1170 0.1796 -0.7267
H -2.2601 -2.0133 1.7332
H 2.6011 0.5439 0.7765
H -0.2537 1.6247 -1.5157
C 1.5851 0.8437 0.5311
H 1.4618 -1.1828 -2.2981
C -0.2456 0.5778 -1.2150
S -2.5531 0.2348 2.5656
O -1.2323 0.4936 -0.1865
H -1.1679 -1.5819 -0.4013
H 0.9318 0.5837 1.3646
C -2.0516 -0.9998 1.4305
C -1.4639 -0.7735 0.2551
H -0.5443 -0.0351 -2.0692
H 1.5546 1.9297 0.4282
H -2.1632 1.2698 1.8137
C 1.8440 -0.7113 -1.4026

## O=C(CCl)c1cccc(C(F)(F)F)c1, C9H6ClF3O

Frequencies (harmonic, cm-1): 6, 33, 60, 111, 127, 148, 189, 248, 309, 330, 368, 400, 432, 485, 498, 561, 589, 611, 660, 694, 708, 740, 800, 836, 846, 924, 944, 968, 1017, 1018, 1065, 1097, 1122, 1166, 1184, 1190, 1212, 1277, 1295, 1334, 1354, 1371, 1471, 1481, 1527, 1640, 1662, 1747, 3095, 3178, 3199, 3212, 3216, 3219
Zero-point energy: 353 kJ/mol
Entropy at 298.15 K (vibrations below 60 cm^-1 counted as 60): 468.4 J/(mol K)
Rotational constants (GHz): 0.912, 0.390, 0.300

20
C9H6ClF3O
C 0.5491 -0.4705 0.6839
H -1.0290 -1.4781 -2.7005
C -1.6215 1.0623 -2.0003
C -0.5812 -1.2008 -1.7577
F -0.8574 1.8116 -2.8062
C 0.7700 -1.7447 0.1575
C 0.9715 1.2444 2.5891
C -0.2381 0.4393 -0.0183
C 1.1453 -0.1487 2.0127
H -0.4134 1.4346 0.3622
H 1.3776 -2.4368 0.7223
H 0.3810 -3.0938 -1.4602
Cl 1.8947 2.4276 1.6274
H 1.3704 1.2481 3.5965
H -0.0689 1.5592 2.5887
O 1.7486 -0.9826 2.6522
F -2.2704 1.9032 -1.1877
C -0.8030 0.0662 -1.2320
C 0.2096 -2.1065 -1.0575
F -2.5349 0.4660 -2.7723

## COC[C@@](O)(C#N)c1ccco1, C8H9NO3

Frequencies (harmonic, cm-1): 48, 65, 95, 108, 119, 169, 210, 230, 271, 342, 367, 401, 441, 468, 487, 591, 609, 696, 750, 759, 841, 876, 892, 900, 951, 986, 1029, 1040, 1103, 1136, 1152, 1174, 1190, 1198, 1237, 1257, 1269, 1295, 1384, 1418, 1437, 1482, 1502, 1509, 1523, 1544, 1642, 2290, 3010, 3015, 3068, 3075, 3154, 3263, 3273, 3294, 3763
Zero-point energy: 427 kJ/mol
Entropy at 298.15 K (vibrations below 60 cm^-1 counted as 60): 449.5 J/(mol K)
Rotational constants (GHz): 1.600, 0.652, 0.534

21
C8H9NO3
H 2.0086 0.1062 -2.4169
H 3.7075 -0.2985 1.5389
C 3.4180 0.0205 -0.6525
H -0.8596 1.4273 0.1751
C 3.1181 -0.2311 0.6438
O 1.7833 -0.4369 0.7992
C 2.1771 -0.0362 -1.3641
C -0.2458 -0.5303 -0.5189
H -3.1009 1.7852 1.1134
H -1.4788 -1.9104 -0.0254
O -2.3336 -0.0092 0.4227
C -0.6807 -0.1995 -1.9003
O -0.5353 -1.8785 -0.2258
N -1.0177 0.0616 -2.9746
C -3.1248 0.7172 1.3413
C -0.9835 0.3792 0.4645
H -2.7743 0.5618 2.3648
H -4.1420 0.3514 1.2464
H -0.5602 0.2226 1.4607
C 1.2295 -0.3193 -0.4373
H 4.3950 0.2166 -1.0549